## Computed deprotonation enthalpies (gas phase, 298.15 K, machine-learned potential, ±2 kJ/mol)

### C#CC(CC(N)=O)Oc1ccon1

ion formed: atom; deprotonation enthalpy (kJ/mol)
C#CC(CC([NH-])=O)Oc1ccon1: N; 1461
[C-]#CC(CC(N)=O)Oc1ccon1: C; 1489

### CC(=O)C=C(O)Cl

CC(=O)C=C([O-])Cl: O; 1347